Calculated conformers (isolated molecules, atoms numbered as in the SMILES, hydrogens last, machine-learned potential, ±0.1 kcal/mol)

**CN[C@H]1CC[C@H](Nc2cn[nH]c2)c2cnccc21**

conformer: shape, relative energy (kcal/mol)
- 1: C1-N2-C3-C4 60°; C5-C6-N7-C8 -57°; C6-N7-C8-C9 142°, 0.00
- 2: C1-N2-C3-C4 62°; C5-C6-N7-C8 62°; C6-N7-C8-C9 34°, 0.44
- 3: C1-N2-C3-C4 78°; C5-C6-N7-C8 -60°; C6-N7-C8-C9 104°, 0.53
- 4: C1-N2-C3-C4 -56°; C5-C6-N7-C8 64°; C6-N7-C8-C9 -155°, 0.62
- 5: C1-N2-C3-C4 -72°; C5-C6-N7-C8 -56°; C6-N7-C8-C9 140°, 1.00

**CN[C@H]1CC[C@H](OC)[C@H](OC(=O)[C@H]2CN2)C[C@@H]1C**

- 1: C1-N2-C3-C4 73°; C5-C6-O7-C8 159°; C6-C9-O10-C11 102°; C9-O10-C11-O12 6°; O10-C11-C13-C14 134°, 0.00
- 2: C1-N2-C3-C4 72°; C5-C6-O7-C8 141°; C6-C9-O10-C11 158°; C9-O10-C11-O12 0°; O10-C11-C13-C14 135°, 1.03
- 3: C1-N2-C3-C4 82°; C5-C6-O7-C8 162°; C6-C9-O10-C11 146°; C9-O10-C11-O12 7°; O10-C11-C13-C14 -35°, 1.63
- 4: C1-N2-C3-C4 158°; C5-C6-O7-C8 80°; C6-C9-O10-C11 157°; C9-O10-C11-O12 -4°; O10-C11-C13-C14 -48°, 2.34
- 5: C1-N2-C3-C4 -52°; C5-C6-O7-C8 161°; C6-C9-O10-C11 104°; C9-O10-C11-O12 11°; O10-C11-C13-C14 -33°, 2.99

**CN[C@H]1CC[C@H](OC)[C@H](OC(=O)[C@@H]2CN2)C[C@@H]1C**

- 1: C1-N2-C3-C4 82°; C5-C6-O7-C8 141°; C6-C9-O10-C11 159°; C9-O10-C11-O12 -1°; O10-C11-C13-C14 -133°, 0.00
- 2: C1-N2-C3-C4 82°; C5-C6-O7-C8 71°; C6-C9-O10-C11 75°; C9-O10-C11-O12 2°; O10-C11-C13-C14 -133°, 0.58
- 3: C1-N2-C3-C4 137°; C5-C6-O7-C8 75°; C6-C9-O10-C11 81°; C9-O10-C11-O12 -1°; O10-C11-C13-C14 -135°, 0.73
- 4: C1-N2-C3-C4 62°; C5-C6-O7-C8 75°; C6-C9-O10-C11 83°; C9-O10-C11-O12 0°; O10-C11-C13-C14 -133°, 1.12
- 5: C1-N2-C3-C4 74°; C5-C6-O7-C8 167°; C6-C9-O10-C11 103°; C9-O10-C11-O12 3°; O10-C11-C13-C14 -136°, 1.89